Tautomers, computed (isolated molecules, 298.15 K, ±0.018 eV)

| tautomer A | tautomer B | ΔH (A to B) (eV) | ΔG (A to B) (eV) | B at equilibrium (%) |
| --- | --- | --- | --- | --- |
| CC(=O)C1CC=C(O)O1 | CC(=O)C1CCC(=O)O1 | -1.048 | -1.028 | >99 |
| C=C(O)C1CCC(=O)O1 | CC(=O)C1CCC(=O)O1 | -0.476 | -0.499 | >99 |
| CC(O)=C1CCC(=O)O1 | CC(=O)C1CCC(=O)O1 | -0.344 | -0.352 | >99 |
| CC(O)=C1CC=C(O)O1 | CC(=O)C1CCC(=O)O1 | -1.398 | -1.380 | >99 |
| NC(=O)C=CNCC=O | NC(=O)CC=NCC=O | 0.115 | 0.140 | <1 |
| NC(=O)C=CNC=CO | NC(=O)CC=NCC=O | -0.223 | -0.176 | >99 |
| NC(O)=CC=NCC=O | NC(=O)CC=NCC=O | -0.311 | -0.315 | >99 |
| N=C(O)C=CNC=CO | NC(=O)CC=NCC=O | -0.724 | -0.706 | >99 |
| OCC1=NN=C(O)C1 | OCc1cc(O)n[nH]1 | -0.616 | -0.614 | >99 |
| O=c1cc(CO)[nH][nH]1 | OCc1cc(O)n[nH]1 | -0.267 | -0.277 | >99 |
| O=C1CC(CO)=NN1 | OCc1cc(O)n[nH]1 | 0.000 | 0.021 | 30 |
| OCc1cc(O)[nH]n1 | OCc1cc(O)n[nH]1 | -0.134 | -0.121 | >99 |